# Conformers (computed, isolated molecules, atoms numbered as in the SMILES, hydrogens last, from a machine-learned potential, ±0.4 kJ/mol)

## C=C[C@H]1C[C@@H](CC)C[C@@H](NC(=O)c2c[nH]nn2)C1

conformer: shape | ΔE (kJ/mol)
1: C1-C2-C3-C4 118°; C4-C5-C6-C7 -173°; C8-C9-N10-C11 -83°; C9-N10-C11-O12 -3°; N10-C11-C13-C14 178°; C2 on C3 equatorial; C6 on C5 equatorial; N10 on C9 equatorial | 0.0
2: C1-C2-C3-C4 -122°; C4-C5-C6-C7 -175°; C8-C9-N10-C11 -82°; C9-N10-C11-O12 -3°; N10-C11-C13-C14 178°; C2 on C3 equatorial; C6 on C5 equatorial; N10 on C9 equatorial | 1.2
3: C1-C2-C3-C4 -124°; C4-C5-C6-C7 -63°; C8-C9-N10-C11 -82°; C9-N10-C11-O12 -4°; N10-C11-C13-C14 178°; C2 on C3 equatorial; C6 on C5 equatorial; N10 on C9 equatorial | 1.4
4: C1-C2-C3-C4 -124°; C4-C5-C6-C7 -63°; C8-C9-N10-C11 -154°; C9-N10-C11-O12 4°; N10-C11-C13-C14 -178°; C2 on C3 equatorial; C6 on C5 equatorial; N10 on C9 equatorial | 1.5
5: C1-C2-C3-C4 -3°; C4-C5-C6-C7 -63°; C8-C9-N10-C11 -83°; C9-N10-C11-O12 -4°; N10-C11-C13-C14 179°; C2 on C3 equatorial; C6 on C5 equatorial; N10 on C9 equatorial | 1.7

## C=C[C@H]1C[C@H](CC)C[C@H]1OC

1: C1-C2-C3-C4 119°; C4-C5-C6-C7 180°; C8-C9-O10-C11 -78° | 0.0
2: C1-C2-C3-C4 119°; C4-C5-C6-C7 68°; C8-C9-O10-C11 -78° | 0.3
3: C1-C2-C3-C4 117°; C4-C5-C6-C7 174°; C8-C9-O10-C11 -174° | 3.5
4: C1-C2-C3-C4 119°; C4-C5-C6-C7 -56°; C8-C9-O10-C11 -79° | 3.6
5: C1-C2-C3-C4 121°; C4-C5-C6-C7 180°; C8-C9-O10-C11 -146° | 3.7